Proton affinities (calculated, gas phase, 298.15 K, from a machine-learned potential, ±1.9 kJ/mol):

CC(=O)CN=C=O:

ion formed: atom; proton affinity (kJ/mol)
CC(=O)C[NH+]=C=O: N; 790.1

CC(=O)OCN=C=O:

CC(=[OH+])OCN=C=O: O; 796.2
CC(=O)OC[NH+]=C=O: N; 779.4
CC(=O)[OH+]CN=C=O: O; 722.8
CC(=O)OCN=C=[OH+]: O; 711.2

CC(C)(C)CN=C=O:

CC(C)(C)C[NH+]=C=O: N; 794.8
CC(C)(C)CN=C=[OH+]: O; 746.0